Calculated positions (Å) and forces (meV/Å, ±9), distorted molecules. Atoms in the order of the SMILES, hydrogens last

O=[N+]([O-])c1ccc(COP(=O)(O)O)cc1

Energy above the relaxed shape: 698 meV

23
positions, forces
O -1.447 4.621 1.263 -22 15 -24
N -1.619 3.861 0.321 -150 -21 -213
O -2.395 4.057 -0.602 -74 84 -32
C -0.837 2.616 0.300 1119 769 2253
C -1.018 1.733 -0.755 247 -33 328
C -0.276 0.562 -0.773 9 -38 -33
C 0.629 0.287 0.255 -186 390 90
C 1.420 -0.988 0.236 20 14 36
O 0.560 -2.110 0.535 -3 14 -5
P 0.217 -3.118 -0.618 9 -13 1
O -0.161 -2.532 -1.899 -2 2 -4
O 1.501 -4.036 -0.657 -16 34 42
O -0.862 -4.042 0.059 16 -7 2
C 0.788 1.193 1.300 -604 2180 1120
C 0.066 2.459 1.427 -1129 -7659 -8532
H -1.722 1.970 -1.536 -5 59 46
H -0.400 -0.152 -1.576 -1 3 4
H 1.888 -1.135 -0.737 -11 17 9
H 2.190 -0.981 1.002 -2 0 4
H 1.595 -4.476 -1.505 6 -23 -40
H -1.754 -3.768 -0.170 -14 3 1
H 1.487 0.978 2.096 119 -208 -15
H 0.159 3.089 2.130 674 4415 4962

Bond to hydrogen, length, relaxed length, force on H away from its neighbour:
C5–H16 1.078 1.078 -17
C6–H17 1.082 1.082 -5
C8–H18 1.090 1.090 -15
C8–H19 1.086 1.086 1
O12–H20 0.960 0.960 46
O13–H21 0.961 0.961 14
C14–H22 1.081 1.081 107
C15–H23 0.949 1.079 6676

Cc1ccc([C@H]2CC[C@H]2C2CC2)cc1

Energy above the relaxed shape: 515 meV

32
positions, forces
C -1.577 -4.104 0.881 908 638 -181
C -1.379 -2.632 0.569 -552 -735 -138
C -1.300 -2.176 -0.746 527 -212 -386
C -1.103 -0.823 -1.037 -453 -1282 -268
C -1.054 0.108 -0.014 629 946 -1356
C -0.756 1.547 -0.420 -244 -1123 649
C -0.997 2.561 0.679 -60 2438 -136
C 0.507 2.590 1.020 85 -2644 132
C 0.770 1.893 -0.381 -819 1820 402
C 1.778 0.853 -0.532 914 32 1035
C 3.194 1.260 -0.984 -2381 -1883 -119
C 2.206 0.494 -1.858 1478 -1596 -2235
C -1.147 -0.348 1.269 -159 -419 942
C -1.324 -1.694 1.579 89 322 326
H -2.117 -4.635 0.122 -346 -82 -404
H -2.066 -4.225 1.821 -488 -74 621
H -0.610 -4.592 0.981 182 -82 -40
H -1.294 -2.933 -1.536 -168 432 114
H -1.038 -0.532 -2.077 85 179 17
H -1.280 1.719 -1.346 -1 188 -408
H -1.273 3.576 0.247 106 -1243 456
H -1.689 2.337 1.488 -71 -105 -105
H 1.008 3.500 1.223 310 935 136
H 0.740 1.854 1.849 -161 784 -842
H 0.982 2.684 -1.129 -225 -272 278
H 1.763 0.047 0.182 -97 -106 234
H 3.992 0.731 -0.581 1170 -820 612
H 3.382 2.229 -1.257 248 2200 -416
H 1.831 1.043 -2.718 -133 -54 252
H 2.464 -0.573 -2.125 -419 1311 512
H -1.092 0.338 2.077 23 528 573
H -1.408 -1.985 2.626 17 -17 -259

Bond to hydrogen, length, relaxed length, force on H away from its neighbour:
C1–H15 1.072 1.088 501
C1–H16 1.066 1.089 780
C1–H17 1.088 1.090 195
C3–H18 1.094 1.083 -382
C4–H19 1.082 1.083 37
C6–H20 1.078 1.090 381
C7–H21 1.137 1.088 -1308
C7–H22 1.088 1.089 -11
C8–H23 1.058 1.087 977
C8–H24 1.133 1.090 -1159
C9–H25 1.109 1.094 -424
C10–H26 1.077 1.082 236
C11–H27 1.039 1.079 1554
C11–H28 1.024 1.080 2238
C12–H29 1.087 1.080 -181
C12–H30 1.130 1.079 -1455
C13–H31 1.061 1.081 779
C14–H32 1.090 1.084 -246